Conformers, computed (isolated molecules, atoms numbered as in the SMILES, hydrogens last, ±0.4 kJ/mol)

CC(C)NN[C@@]1(/N=C/c2ccccn2)SCC[C@H](O)[C@H]1/C=N\O

conformer	shape	ΔE (kJ/mol)
1	C1-C2-N4-N5 58°; C2-N4-N5-C6 165°; N4-N5-C6-N7 59°; N5-C6-N7-C8 168°; N7-C8-C9-C10 -4°; N5 on C6 axial; N7 on C6 equatorial; O19 on C18 equatorial; C21 on C20 equatorial	0.00
2	C1-C2-N4-N5 167°; C2-N4-N5-C6 -105°; N4-N5-C6-N7 -53°; N5-C6-N7-C8 113°; N7-C8-C9-C10 0°; N5 on C6 axial; N7 on C6 equatorial; O19 on C18 equatorial; C21 on C20 equatorial; hydrogen bond O19-H···O23 2.23 Å	4.04
3	C1-C2-N4-N5 61°; C2-N4-N5-C6 169°; N4-N5-C6-N7 56°; N5-C6-N7-C8 165°; N7-C8-C9-C10 -176°	25.58
4	C1-C2-N4-N5 -71°; C2-N4-N5-C6 166°; N4-N5-C6-N7 56°; N5-C6-N7-C8 28°; N7-C8-C9-C10 0°	30.47

CC(C)NN[C@@]1(/N=C\c2ccccn2)SCC[C@@H](O)[C@H]1/C=N/O

conformer	shape	ΔE (kJ/mol)
1	C1-C2-N4-N5 -79°; C2-N4-N5-C6 171°; N4-N5-C6-N7 62°; N5-C6-N7-C8 33°; N7-C8-C9-C10 78°; N5 on C6 axial; N7 on C6 equatorial; O19 on C18 axial; C21 on C20 equatorial; hydrogen bond N4-H···N14 2.24 Å; hydrogen bond N5-H···O19 2.23 Å; hydrogen bond O19-H···N22 2.15 Å	0.00
2	C1-C2-N4-N5 -64°; C2-N4-N5-C6 -77°; N4-N5-C6-N7 77°; N5-C6-N7-C8 76°; N7-C8-C9-C10 -45°; N5 on C6 equatorial; N7 on C6 axial; O19 on C18 equatorial; C21 on C20 axial; hydrogen bond N4-H···N22 2.27 Å	7.64
3	C1-C2-N4-N5 -179°; C2-N4-N5-C6 160°; N4-N5-C6-N7 72°; N5-C6-N7-C8 23°; N7-C8-C9-C10 59°; N5 on C6 equatorial; N7 on C6 axial; O19 on C18 equatorial; C21 on C20 axial; hydrogen bond O19-H···N22 2.12 Å	9.90
4	C1-C2-N4-N5 180°; C2-N4-N5-C6 154°; N4-N5-C6-N7 66°; N5-C6-N7-C8 27°; N7-C8-C9-C10 63°; N5 on C6 equatorial; N7 on C6 axial; O19 on C18 equatorial; C21 on C20 axial; hydrogen bond N5-H···N22 2.07 Å	12.39

C=C[C@@]12CCC[C@@H]([C@H](O)n3cncn3)[C@@H]1C2

conformer	shape	ΔE (kJ/mol)
1	C1-C2-C3-C4 127°; C6-C7-C8-O9 -53°; C7-C8-O9-H28 -178°; C7-C8-N10-C11 16°	0.00
2	C1-C2-C3-C4 -124°; C6-C7-C8-O9 -54°; C7-C8-O9-H28 -178°; C7-C8-N10-C11 18°	1.28
3	C1-C2-C3-C4 -123°; C6-C7-C8-O9 -172°; C7-C8-O9-H28 -74°; C7-C8-N10-C11 -103°	4.56

C#CC[C@@H]1NC(=O)[C@H]1CCl

conformer	shape	ΔE (kJ/mol)
1	C2-C3-C4-N5 -65°; C6-C8-C9-Cl10 169°	0.00
2	C2-C3-C4-N5 52°; C6-C8-C9-Cl10 168°	2.50
3	C2-C3-C4-N5 170°; C6-C8-C9-Cl10 52°	3.00
4	C2-C3-C4-N5 -68°; C6-C8-C9-Cl10 53°	4.31

18
C#CC[C@@H]1NC(=O)[C@H]1CCl conformer 1, 0.00 kJ/mol
C -3.619 -0.328 -0.521
C -2.487 -0.027 -0.807
C -1.093 0.315 -1.082
C -0.175 -0.232 -0.002
N -0.378 0.353 1.325
C 0.879 0.873 1.442
O 1.450 1.472 2.314
C 1.260 0.348 0.040
C 2.393 -0.640 0.040
Cl 2.532 -1.426 -1.561
H -4.622 -0.588 -0.292
H -0.986 1.400 -1.131
H -0.790 -0.094 -2.047
H -0.202 -1.322 0.004
H -1.165 0.337 1.953
H 1.429 1.144 -0.684
H 2.233 -1.432 0.767
H 3.341 -0.152 0.244

18
C#CC[C@@H]1NC(=O)[C@H]1CCl conformer 2, 2.50 kJ/mol
C -1.196 2.732 -0.803
C -0.887 2.038 0.132
C -0.491 1.163 1.232
C 0.389 0.004 0.779
N 1.565 0.365 -0.016
C 1.183 -0.309 -1.143
O 1.683 -0.457 -2.225
C -0.099 -0.811 -0.445
C -0.169 -2.302 -0.272
Cl -1.506 -2.734 0.839
H -1.472 3.350 -1.621
H -1.378 0.748 1.714
H 0.039 1.746 1.988
H 0.634 -0.621 1.639
H 2.328 1.000 0.148
H -1.005 -0.412 -0.897
H 0.743 -2.699 0.167
H -0.361 -2.802 -1.216

18
C#CC[C@@H]1NC(=O)[C@H]1CCl conformer 3, 3.00 kJ/mol
C -3.175 -0.206 -0.509
C -2.106 -0.731 -0.693
C -0.779 -1.309 -0.892
C 0.300 -0.261 -0.667
N 1.665 -0.795 -0.623
C 1.950 -0.314 0.630
O 2.946 -0.298 1.299
C 0.508 0.202 0.796
C 0.366 1.664 1.131
Cl 1.269 2.702 -0.010
H -4.127 0.238 -0.358
H -0.624 -2.137 -0.198
H -0.702 -1.714 -1.902
H 0.185 0.573 -1.359
H 2.292 -1.070 -1.361
H -0.068 -0.386 1.511
H -0.672 1.981 1.090
H 0.773 1.864 2.118

18
C#CC[C@@H]1NC(=O)[C@H]1CCl conformer 4, 4.31 kJ/mol
C -1.610 -2.477 -2.224
C -0.821 -2.086 -1.401
C 0.108 -1.551 -0.409
C -0.256 -0.125 -0.028
N -0.073 0.852 -1.103
C 0.810 1.642 -0.422
O 1.350 2.686 -0.668
C 0.808 0.669 0.773
C 0.439 1.268 2.106
Cl -1.116 2.142 2.040
H -2.298 -2.837 -2.948
H 1.122 -1.568 -0.813
H 0.094 -2.178 0.484
H -1.250 -0.081 0.416
H -0.588 1.011 -1.953
H 1.754 0.134 0.868
H 1.190 1.992 2.408
H 0.337 0.508 2.876

C[C@@H]1C[C@@H](OCO[C@H]2CC[C@@H]3CNCC[C@@H]3C2)[C@H](S[C@H]2CCN2)C1

conformer	shape	ΔE (kJ/mol)
1	C3-C4-O5-C6 -81°; C4-O5-C6-O7 -71°; O5-C6-O7-C8 143°; C6-O7-C8-C9 158°; C4-C18-S19-C20 84°; O7 on C8 equatorial; C12 on C11 equatorial; C15 on C16 axial; C10 on C11 axial; C17 on C16 equatorial; hydrogen bond N23-H···O7 2.19 Å	0.00
2	C3-C4-O5-C6 -166°; C4-O5-C6-O7 -155°; O5-C6-O7-C8 77°; C6-O7-C8-C9 83°; C4-C18-S19-C20 170°; O7 on C8 equatorial; C12 on C11 equatorial; C15 on C16 axial; C10 on C11 axial; C17 on C16 equatorial	3.19
3	C3-C4-O5-C6 -175°; C4-O5-C6-O7 -145°; O5-C6-O7-C8 66°; C6-O7-C8-C9 79°; C4-C18-S19-C20 175°; O7 on C8 equatorial; C12 on C11 equatorial; C15 on C16 axial; C10 on C11 axial; C17 on C16 equatorial	7.18
4	C3-C4-O5-C6 -81°; C4-O5-C6-O7 -61°; O5-C6-O7-C8 -60°; C6-O7-C8-C9 159°; C4-C18-S19-C20 112°	12.03
5	C3-C4-O5-C6 -70°; C4-O5-C6-O7 -63°; O5-C6-O7-C8 169°; C6-O7-C8-C9 69°; C4-C18-S19-C20 -51°	36.43

NN[C@@H]1CN[C@@]2(OC(=O)[C@@H]3CCCCNC3)CCC[C@H]2C1

conformer	shape	ΔE (kJ/mol)
1	H22-N1-N2-C3 -88°; N1-N2-C3-C4 -175°; N5-C6-O7-C8 58°; C6-O7-C8-O9 2°; O7-C8-C10-C11 -161°; N2 on C3 equatorial; O7 on C6 axial; C17 on C6 equatorial; C19 on C20 axial; hydrogen bond N5-H···O9 2.26 Å	0.00
2	H22-N1-N2-C3 -87°; N1-N2-C3-C4 -72°; N5-C6-O7-C8 61°; C6-O7-C8-O9 -1°; O7-C8-C10-C11 -76°; N2 on C3 equatorial; O7 on C6 axial; C17 on C6 equatorial; C19 on C20 axial; hydrogen bond N5-H···O9 2.29 Å	3.67
3	H22-N1-N2-C3 -86°; N1-N2-C3-C4 -73°; N5-C6-O7-C8 59°; C6-O7-C8-O9 2°; O7-C8-C10-C11 -148°; N2 on C3 equatorial; O7 on C6 axial; C17 on C6 equatorial; C19 on C20 axial; hydrogen bond N5-H···O9 2.27 Å	4.15
4	H22-N1-N2-C3 30°; N1-N2-C3-C4 -162°; N5-C6-O7-C8 56°; C6-O7-C8-O9 -1°; O7-C8-C10-C11 -36°; hydrogen bond N5-H···O9 2.17 Å	6.48
5	H22-N1-N2-C3 -86°; N1-N2-C3-C4 -72°; N5-C6-O7-C8 -178°; C6-O7-C8-O9 -3°; O7-C8-C10-C11 59°; N2 on C3 equatorial; O7 on C6 axial; C17 on C6 equatorial; C19 on C20 axial	10.01